Conformers (calculated, gas phase, atoms numbered as in the SMILES, hydrogens last, ±0.004 eV):

OB(O)NC(=S)NB(O)O:

conformer,shape,energy above the lowest (eV)
1,H11-O1-B2-O3 0°; O1-B2-O3-H12 180°; O1-B2-N4-C5 -180°; B2-N4-C5-S6 0°; N4-C5-N7-B8 -180°,0.000
2,H11-O1-B2-O3 0°; O1-B2-O3-H12 0°; O1-B2-N4-C5 0°; B2-N4-C5-S6 -179°; N4-C5-N7-B8 180°; hydrogen bond N7-H···O1 1.94 Å,0.174
3,H11-O1-B2-O3 2°; O1-B2-O3-H12 -177°; O1-B2-N4-C5 178°; B2-N4-C5-S6 -4°; N4-C5-N7-B8 -27°,0.256
4,H11-O1-B2-O3 -178°; O1-B2-O3-H12 2°; O1-B2-N4-C5 -10°; B2-N4-C5-S6 -135°; N4-C5-N7-B8 45°,0.469
5,H11-O1-B2-O3 2°; O1-B2-O3-H12 3°; O1-B2-N4-C5 166°; B2-N4-C5-S6 -132°; N4-C5-N7-B8 27°,0.627

OB(O)NC(=S)NCCl:

conformer,shape,energy above the lowest (eV)
1,H10-O1-B2-O3 1°; O1-B2-O3-H11 -178°; O1-B2-N4-C5 179°; B2-N4-C5-S6 -3°; N4-C5-N7-C8 -4°,0.000
2,H10-O1-B2-O3 0°; O1-B2-O3-H11 180°; O1-B2-N4-C5 0°; B2-N4-C5-S6 -178°; N4-C5-N7-C8 -174°; hydrogen bond N7-H···O1 1.92 Å,0.107
3,H10-O1-B2-O3 0°; O1-B2-O3-H11 180°; O1-B2-N4-C5 0°; B2-N4-C5-S6 -180°; N4-C5-N7-C8 180°; hydrogen bond N7-H···O1 1.94 Å,0.175

OB(O)NC(=S)NOc1ccccc1:

conformer,shape,energy above the lowest (eV)
1,H15-O1-B2-O3 0°; O1-B2-O3-H16 179°; O1-B2-N4-C5 -179°; B2-N4-C5-S6 2°; N4-C5-N7-O8 -20°,0.000
2,H15-O1-B2-O3 -1°; O1-B2-O3-H16 179°; O1-B2-N4-C5 -179°; B2-N4-C5-S6 0°; N4-C5-N7-O8 164°,0.252
3,H15-O1-B2-O3 178°; O1-B2-O3-H16 -1°; O1-B2-N4-C5 -5°; B2-N4-C5-S6 152°; N4-C5-N7-O8 -50°,0.389
4,H15-O1-B2-O3 1°; O1-B2-O3-H16 0°; O1-B2-N4-C5 2°; B2-N4-C5-S6 171°; N4-C5-N7-O8 162°; hydrogen bond N7-H···O1 1.96 Å,0.468